Conformers, computed (isolated molecules, atoms numbered as in the SMILES, hydrogens last, machine-learned potential, ±0.1 kcal/mol)

C=C(C)C/C(=N/C)N(C)C

conformer: shape | ΔE (kcal/mol)
1: C1-C2-C4-C5 124°; C2-C4-C5-N6 107°; C4-C5-N8-C9 114° | 0.00
2: C1-C2-C4-C5 -24°; C2-C4-C5-N6 113°; C4-C5-N8-C9 122° | 0.27
3: C1-C2-C4-C5 3°; C2-C4-C5-N6 -90°; C4-C5-N8-C9 128° | 0.86

C=C(C)C/C(=N\C)N(C)C

1: C1-C2-C4-C5 -7°; C2-C4-C5-N6 88°; C4-C5-N8-C9 179° | 0.00
2: C1-C2-C4-C5 -6°; C2-C4-C5-N6 82°; C4-C5-N8-C9 -178° | 0.41
3: C1-C2-C4-C5 -130°; C2-C4-C5-N6 -114°; C4-C5-N8-C9 178° | 0.87
4: C1-C2-C4-C5 -130°; C2-C4-C5-N6 -98°; C4-C5-N8-C9 -176° | 1.71
5: C1-C2-C4-C5 118°; C2-C4-C5-N6 -88°; C4-C5-N8-C9 38° | 2.17